## Calculated conformers of COC(=O)[C@H]1CCC(=O)[C@@H](CN)C1 (gas phase, atoms numbered as in the SMILES, hydrogens last, machine-learned potential, ±0.1 kcal/mol)

conformer	shape	ΔE (kcal/mol)
1	C1-O2-C3-O4 -1°; O2-C3-C5-C6 161°; C8-C10-C11-N12 -66°; C10-C11-N12-H25 -169°	0.00
2	C1-O2-C3-O4 -1°; O2-C3-C5-C6 168°; C8-C10-C11-N12 65°; C10-C11-N12-H25 166°	0.14
3	C1-O2-C3-O4 0°; O2-C3-C5-C6 -67°; C8-C10-C11-N12 -66°; C10-C11-N12-H25 74°	0.67
4	C1-O2-C3-O4 -1°; O2-C3-C5-C6 163°; C8-C10-C11-N12 -66°; C10-C11-N12-H25 60°	0.84
5	C1-O2-C3-O4 0°; O2-C3-C5-C6 3°; C8-C10-C11-N12 -66°; C10-C11-N12-H25 -169°	0.96